# Geometry (computed, gas phase, Å, at the energy minimum)

## N#CN1C[C@@H](C=O)CC[C@](Cl)([N+](=O)[O-])[C@H]1OB(O)O, C8H11BClN3O6

30
N#CN1C[C@@H](C=O)CC[C@](Cl)([N+](=O)[O-])[C@H]1OB(O)O
N 3.3083 0.5006 -1.3644
O -1.2466 4.0022 0.7980
C -1.1804 -0.1877 1.4445
C 2.1963 0.2851 -1.1050
H -1.6319 -0.5222 2.3748
H 0.4233 1.9640 -1.5771
H 0.4601 3.9752 -0.2586
B -0.4967 -2.3668 -2.1629
H 1.2749 -1.8619 -0.4101
H -0.5843 1.5503 2.5664
N 0.9004 0.1032 -0.8425
H -1.8950 -0.4034 0.6506
H 1.0593 1.9338 0.9248
C 0.0437 1.2841 -0.8145
O -0.6789 -1.5891 -1.0394
O -1.5788 -2.7654 -2.8807
O 2.3130 -0.8958 1.5595
H 0.7843 -3.2598 -3.3163
Cl -0.3856 -2.7623 1.6512
C 0.0055 -1.0987 1.1585
O 0.7612 -2.7177 -2.5271
H -0.9603 0.9823 -1.1128
H -2.4083 -2.4711 -2.5039
C 0.4495 -1.1615 -0.3211
O 0.9511 -0.3163 3.1472
C -0.2802 3.4337 0.3578
C -0.9308 1.3227 1.5611
N 1.2019 -0.7288 2.0298
H -1.9008 1.8085 1.4536
C 0.0257 1.9629 0.5587

Rotational constants (GHz): 0.421, 0.294, 0.255

## N#CN1C[C@@H](CC(=O)c2nnon2)C[C@H](O)[C@@H]1/C=N/O, C10H12N6O4

32
N#CN1C[C@@H](CC(=O)c2nnon2)C[C@H](O)[C@@H]1/C=N/O
C -0.9427 1.1982 1.1495
H -1.2459 2.2497 1.1706
C -1.8192 -1.8350 1.3028
C 2.1394 -0.0865 -1.9457
C 3.4813 -0.2113 -2.5944
H 0.8193 -0.8575 1.1629
C 2.0437 -0.6220 -0.5412
C 0.7095 -0.4215 0.1667
N 3.7751 0.2606 -3.8615
C 0.3438 1.0524 0.3510
H 1.1384 1.5722 0.8882
H 0.2204 1.5324 -0.6208
H 2.8504 -0.1625 0.0367
N -1.6842 -1.0066 0.2533
H -1.4805 0.8352 2.9656
C -2.0612 0.3996 0.4680
O 5.4932 -0.6777 -2.9621
C -3.3855 0.4506 1.1639
O 1.2362 0.4166 -2.5698
N 4.9700 -0.0083 -4.0954
H -4.2367 -0.0641 0.7262
H -2.1973 0.8179 -0.5355
N 4.5167 -0.7777 -2.0481
O -0.6738 0.7252 2.4513
N -1.9806 -2.6034 2.1600
O -4.7976 1.0415 2.7411
H 2.3020 -1.6848 -0.5878
H -0.6256 -0.7527 -1.5090
C -0.4405 -1.1583 -0.5150
H -0.2344 -2.2237 -0.6066
H -4.7407 1.5182 3.5725
N -3.4931 1.0833 2.2625

Rotational constants (GHz): 1.077, 0.133, 0.129

## N#CN1C[C@@H](CCO)[C@@H](C(=O)Oc2ccn[nH]2)[C@@H]1/C=N/O, C12H15N5O4

36
N#CN1C[C@@H](CCO)[C@@H](C(=O)Oc2ccn[nH]2)[C@@H]1/C=N/O
C 2.4674 -1.1154 -0.8293
O -0.6426 4.1039 -1.4859
C -1.1879 2.8829 -1.0190
H -2.1918 3.1184 -0.6657
H -0.5705 0.9334 2.8258
N -0.4764 -0.9733 1.8989
H -5.4511 -0.8605 0.3853
O 1.1995 -0.9229 -0.3543
H 0.1414 3.9032 -2.0002
H 2.7980 -0.2495 -2.8245
N -3.5963 -0.9986 0.4314
H -1.8523 -0.1006 -0.9864
N 4.5209 -1.9305 -0.5417
H 5.3046 -1.2934 -2.3592
H 3.0586 -2.1696 0.8986
H -1.2780 2.1622 -1.8347
C -1.0288 -0.1913 -0.2848
H -2.8766 -2.2905 1.8636
C 0.2452 -0.2993 -1.0899
C -1.2283 -1.3637 0.6792
C 0.5597 -1.7449 2.2309
O -4.8441 -1.3663 0.9307
O 0.4138 0.1352 -2.1930
C -0.3693 2.2949 0.1192
H -0.8067 -2.2937 0.2973
H 0.6507 2.1012 -0.2270
H -2.0145 1.2139 0.9668
N 3.2929 -1.7901 -0.0078
H -0.2959 3.0403 0.9133
H 0.8506 0.6679 1.7987
C 3.1593 -0.7812 -1.9676
C -0.9789 1.0191 0.6801
C -2.6643 -1.6000 1.0517
N 1.4722 -2.4055 2.5208
C -0.2206 0.4877 1.8976
C 4.4401 -1.3236 -1.7191

Rotational constants (GHz): 0.393, 0.235, 0.176

## N#CN1C[C@@H](CCO)[C@@H](C(=O)Oc2ccn[nH]2)[C@@H]1/C=N\O, C12H15N5O4

36
N#CN1C[C@@H](CCO)[C@@H](C(=O)Oc2ccn[nH]2)[C@@H]1/C=N\O
H -1.2694 1.9969 0.6002
N 1.8984 2.8839 0.1401
H 4.7022 3.2160 -1.2237
C -0.7764 -4.1312 0.3634
C 0.6036 -0.1058 -0.6534
H 3.1650 1.2228 -2.3447
O -1.0786 -1.0853 -3.2751
H 0.4744 -2.0400 1.6000
H -1.4914 0.0439 -0.9522
H 0.5932 0.5697 1.7146
C 2.9270 1.8844 -1.5338
C 3.7102 2.9014 -0.9498
O 1.5994 -0.7651 -0.5988
C 1.7753 1.9209 -0.7924
H 1.2206 3.1309 0.8505
C -0.4755 0.4910 1.9272
H -2.9443 -2.9070 -1.4260
H -0.0227 -2.3673 -1.3979
H -0.2238 2.8808 3.0554
H -0.5613 0.2420 2.9885
C -0.8000 -0.6036 -0.4213
N -0.5588 -5.2725 0.3458
C -2.1134 -2.3060 -1.7705
C -0.9351 -2.0741 -0.8745
C -1.0957 -0.6319 1.1064
C -1.1349 1.8382 1.6671
H -1.0646 -2.3699 2.4356
H -1.2486 -0.8263 -4.1835
O 0.5826 1.2443 -0.8587
O -0.3290 2.9290 2.1031
N 3.0892 3.5049 0.0591
H -2.1829 -0.6096 1.2191
C -0.6160 -2.0155 1.5103
H -2.1193 1.8793 2.1392
N -1.0820 -2.8277 0.3842
N -2.2169 -1.8416 -2.9534

Rotational constants (GHz): 0.491, 0.202, 0.179

## N#CN1C[C@@H](CCO)[C@H](C(=O)Oc2ccn[nH]2)[C@@H]1/C=N/O, C12H15N5O4

36
N#CN1C[C@@H](CCO)[C@H](C(=O)Oc2ccn[nH]2)[C@@H]1/C=N/O
O 1.5636 0.3153 -0.1145
N -3.9426 -1.3867 3.2030
C -1.4655 -0.0906 1.1687
O -0.1573 1.2662 -1.2210
C -0.0893 -2.0025 0.5036
H -0.6763 3.7721 2.6950
N 1.8373 2.6419 -1.3613
H -2.0022 -2.9989 0.7105
C -0.7109 0.8936 2.0073
C -2.9423 -1.3413 2.6125
N 2.2286 3.8010 -1.9252
H 0.5812 -3.9423 -0.0841
H 2.4659 2.0883 -0.8098
H 0.7570 -1.7977 1.1629
H -2.3671 0.3977 0.8004
O -0.2772 2.9029 2.7805
H 1.2700 -1.6744 -2.0028
H -0.5207 -3.1906 -1.2338
H 1.7676 -3.3530 -2.1128
C 0.0562 3.3699 -2.4359
C -1.2504 -2.5166 1.3430
H 0.1409 0.5689 2.5997
C -0.6384 -0.6721 -0.0138
N -1.7813 -1.2946 1.9556
C 0.5502 2.3616 -1.6488
H -0.9370 3.4548 -2.8346
C 0.4032 0.3227 -0.4475
C 1.5199 -2.5606 -1.4087
H 1.2068 5.1666 -3.1150
H -0.9368 -3.2179 2.1128
O 2.6766 -2.3333 -0.6312
C 0.3277 -2.9976 -0.5694
H -1.3185 -0.8453 -0.8494
N -1.0932 2.1077 1.9842
C 1.1552 4.2393 -2.5722
H 2.5995 -1.4546 -0.2478

Rotational constants (GHz): 0.400, 0.232, 0.168

## N#CN1C[C@@H](CCO)[C@H](C(=O)Oc2ccn[nH]2)[C@@H]1/C=N\O, C12H15N5O4

36
N#CN1C[C@@H](CCO)[C@H](C(=O)Oc2ccn[nH]2)[C@@H]1/C=N\O
O -0.9550 -0.4691 -1.7640
H 3.7898 -1.7862 2.9723
C 1.0047 -1.8904 1.3791
C -1.5278 1.7641 3.2947
O -1.2924 2.4773 -1.3676
C -0.4374 0.0109 0.4750
O 3.1340 -1.4900 2.3399
H -1.9175 1.5806 0.7940
H -1.3581 2.9925 -2.1754
C 0.0763 0.0257 2.7887
H -1.5662 -0.6742 -6.2626
C -1.1635 -0.5300 -5.2753
N -0.6247 1.2724 2.4461
N -0.2687 3.1326 -0.6661
O 1.1057 0.3603 -1.3303
C -0.0704 2.5666 0.4580
H 1.5304 -2.2081 3.4433
N 0.0701 -0.0585 -5.1367
H -0.6270 -0.7202 3.1729
N 0.2623 0.0022 -3.8037
N -2.2985 2.2043 4.0461
H 0.0953 -2.4893 1.4814
C 1.9848 -2.3163 2.4531
C -0.8235 -0.4185 -3.1242
H 0.8381 0.2162 3.5412
H 0.7118 2.9996 1.0662
H -2.7687 -1.1523 -3.8274
C 0.0195 0.0073 -0.9568
C 0.6601 -0.4122 1.4535
H -1.2969 -0.6541 0.5694
C -0.8620 1.4055 0.9983
H 1.1232 0.3308 -3.4062
H 1.4372 -2.1080 0.4008
C -1.7843 -0.7782 -4.0363
H 2.2445 -3.3684 2.3162
H 1.5546 0.1752 1.2424

Rotational constants (GHz): 0.447, 0.205, 0.160